Geometry, computed (gas phase, Å, at the energy minimum)

48
C16H27BrClNO2
O -3.818 -0.659 -2.389
C -0.317 1.323 1.229
H -0.735 -2.920 2.170
C 0.527 -0.794 -1.887
H -0.539 -2.212 -0.231
H -1.401 1.428 1.122
C -0.652 -1.240 0.247
C -0.007 0.172 2.205
H 0.699 0.932 4.105
H 0.415 3.246 -0.393
H -2.430 0.603 -0.738
H 1.759 2.677 -2.221
C 1.139 0.530 3.191
O 0.134 -2.054 3.742
H -1.618 1.058 -2.202
H 2.205 0.301 -2.681
C 0.532 1.394 -3.392
H -1.050 2.598 -1.075
C 0.224 1.146 -0.188
C -1.743 0.243 -1.503
C -2.429 -0.900 -2.253
H -0.063 -1.578 -2.365
H -4.202 -0.710 -1.510
H -0.507 1.252 -3.689
H -2.256 -1.863 -1.769
H -2.046 -0.969 -3.270
C 1.386 -1.632 4.272
H 1.045 1.725 -4.298
H 1.328 -1.311 -1.354
H 1.276 -1.092 1.029
H 2.081 -2.476 4.302
Cl -2.363 -1.308 0.880
H 2.550 -0.890 2.775
C 1.183 0.073 -2.982
N 2.020 -0.560 3.569
H 1.761 1.313 2.761
C -0.397 -0.133 -0.842
C 0.689 2.531 -2.377
C 0.183 -2.373 2.370
H 0.050 2.268 1.635
C 0.025 2.427 -0.999
H -0.902 -0.004 2.799
C 0.271 -1.132 1.449
H 0.321 3.452 -2.834
H 1.265 -0.554 -3.872
Br 2.233 1.029 0.008
H 1.146 -1.318 5.286
H 1.029 -3.041 2.168

Structure: OCC[C@@]12CCCCC[C@@]1(Br)C[C@@H]1CNCOC[C@H]1[C@H]2Cl

31
C9H17NO2S2
S 1.546 -2.056 1.189
H -1.552 0.146 -1.074
H -1.234 0.905 2.026
H 0.026 3.086 0.249
H 1.780 1.698 -1.484
S 1.437 1.276 0.854
H -0.868 -2.887 1.344
O -0.721 3.306 -0.319
H 0.827 -0.596 -2.145
C -1.948 -1.015 1.306
H -2.462 -1.317 2.219
H 3.278 1.693 -0.541
H -2.203 -2.856 0.189
H 2.690 -1.451 0.846
C 0.564 -1.155 -0.097
O -0.529 -1.961 -0.468
H -2.287 2.370 -1.152
C 0.017 0.224 0.389
H -0.201 1.110 -1.593
H 1.752 -2.014 -1.636
C -0.827 -0.029 1.640
H -2.689 -0.538 0.665
N 2.627 -0.220 -1.043
H -0.181 -0.445 2.413
C 2.342 1.165 -0.710
C -1.559 2.165 -0.369
C -1.402 -2.261 0.623
H -2.117 2.054 0.565
H 3.276 -0.262 -1.816
C -0.823 0.880 -0.730
C 1.441 -1.015 -1.340

Structure: OCC[C@@]12CCCO[C@@]1(S)CNCS2

59
C20H35NO2S
H 5.075 0.423 -0.527
H -1.438 1.247 1.451
C 0.235 1.861 2.637
H 4.923 -0.351 1.034
C -1.369 3.405 1.485
C -0.680 2.032 1.434
O -1.641 -1.548 -4.028
H -3.110 -3.455 -1.742
H -0.744 4.141 0.974
H 0.653 -0.300 -3.206
H 2.008 -1.960 -2.534
H 2.748 0.470 1.383
H 4.440 -2.350 -0.168
C -2.839 -1.528 -1.087
H -3.379 -1.123 -1.942
H 2.299 0.337 -1.618
H -1.848 -2.080 -3.245
C -0.601 1.794 3.926
H -2.307 3.350 0.931
H -3.554 -1.591 -0.256
C -0.312 -0.626 -1.298
N -2.347 -2.845 -1.483
H 0.437 -0.257 0.699
C 1.695 -2.283 -1.536
C 0.606 0.162 -0.298
H 2.169 -1.830 0.495
H -2.090 0.437 -0.706
O -0.285 -2.843 -0.296
C 3.089 0.629 0.357
C -1.624 3.860 2.931
H -2.183 2.974 4.828
C 3.978 -1.466 -0.608
H 0.011 2.124 4.766
H -0.240 -2.523 -2.326
C 2.456 -1.486 -0.507
H -1.331 -4.526 -0.889
H 0.846 0.964 2.539
H 1.903 -3.352 -1.467
H 3.196 1.702 0.214
C -1.869 2.657 3.834
H -1.550 -0.784 0.421
H -0.178 1.110 -2.572
H -2.344 0.215 -3.188
S 0.166 1.934 -0.169
C -1.715 -0.587 -0.639
H 0.926 2.708 2.663
H -1.971 -3.582 0.483
H -2.470 4.547 2.957
C 2.085 -0.011 -0.599
C 0.185 -2.100 -1.422
C 4.397 -0.153 0.102
C -1.434 -0.205 -3.630
H -2.692 2.070 3.421
H -0.878 0.758 4.130
C -1.510 -3.515 -0.509
H -1.249 0.347 -4.550
C -0.255 0.027 -2.694
H 4.269 -1.439 -1.661
H -0.760 4.413 3.305

Structure: OCC[C@@]12CCNCO[C@@H]1C[C@H]1CCC[C@@H]1[C@H]2SC1CCCCC1

59
C20H35NO2S
C -0.998 -1.105 2.844
H -2.093 3.265 -3.591
C 1.679 -1.378 3.986
H 2.854 1.079 2.388
C -2.895 0.306 1.781
C -2.940 -0.861 -0.389
H -1.829 0.806 -3.338
H 3.093 -2.756 3.580
H 2.367 -3.664 1.684
C -3.530 0.345 0.374
O 3.952 -0.347 1.366
C -1.105 2.838 -3.409
C -0.458 -0.419 0.033
H 3.585 1.567 0.861
H 1.877 0.281 -3.563
H -1.790 1.600 -1.771
C 3.064 0.753 1.369
H -0.711 -2.150 2.945
C 0.194 -0.257 2.421
H -1.448 -2.321 0.230
C -0.334 2.696 -4.716
H 1.233 1.473 0.596
S 0.015 -0.790 -1.697
H 2.250 -1.887 0.213
H 0.672 -2.617 0.251
H 3.597 -0.984 2.009
H -0.752 0.636 0.041
C -1.688 -1.267 0.394
H -2.724 -0.644 -1.433
H 2.043 0.300 -0.436
H 0.852 -1.999 4.352
H -0.910 2.071 -5.405
C 1.767 0.514 0.599
H 0.695 1.496 -1.783
C 0.753 -0.579 1.016
C 0.119 0.858 -2.459
O 1.193 -0.185 3.445
H 2.296 -1.081 4.832
C -2.136 -1.027 1.841
C 0.894 0.709 -3.765
N 2.516 -2.113 3.054
H -2.212 1.145 1.915
H -3.635 0.375 2.577
C -1.246 1.487 -2.711
H 1.636 2.724 -3.859
C 1.746 -2.846 2.047
H -2.862 -1.808 2.084
H 0.860 -3.304 2.501
H -0.575 3.532 -2.750
H -1.327 -0.767 3.830
H -4.615 0.281 0.420
H 0.362 0.004 -4.412
H -3.295 1.282 -0.130
C 1.028 2.055 -4.475
H -0.145 0.781 2.364
H -0.214 3.669 -5.194
H -3.646 -1.693 -0.370
H 1.560 1.922 -5.418
C 1.362 -2.001 0.832

Structure: OCC[C@@]12CCNCO[C@@H]1C[C@H]1CCC[C@H]1[C@@H]2SC1CCCCC1

59
C20H35NO2S
H -0.451 3.751 -0.476
H 4.312 3.044 0.742
H 3.609 5.171 -0.368
C -1.104 -1.061 2.680
H 2.758 4.930 1.149
C 2.327 2.204 0.881
C 0.491 3.718 0.073
C 2.873 4.541 0.133
H 2.178 -1.714 -3.042
H 0.998 -1.120 2.310
C -0.461 -1.003 -0.817
C 0.057 -2.826 1.446
C 0.095 -1.311 1.724
H 1.129 1.893 -0.862
H -0.510 -3.854 -0.392
C 1.582 -1.002 -2.465
H 1.048 -3.183 1.162
H -0.657 -4.427 2.766
C 0.211 -0.411 0.474
H -4.343 -0.113 -2.359
H 1.664 4.309 -1.627
C -0.363 -3.379 2.808
H -1.045 -0.332 -2.774
H 0.070 -2.459 -2.298
H 1.169 5.650 -0.609
H -2.436 -2.778 2.755
H 0.284 4.078 1.086
C -2.550 0.421 -1.525
N -3.424 -0.519 -2.230
H 2.678 1.171 0.911
H 1.269 -0.313 0.248
O -2.345 -2.461 -1.436
H -2.780 0.500 -0.455
O 2.439 -0.218 -1.633
H -2.724 1.406 -1.957
H -1.938 -0.574 2.175
H -4.005 -1.682 -0.548
H 0.467 -3.290 3.513
C 0.604 -1.791 -1.616
S -0.294 1.279 0.955
C 3.364 3.099 0.205
H 1.056 -0.357 -3.172
H -1.795 -3.767 0.784
H 3.108 0.183 -2.190
C -3.573 -1.789 -1.558
H 3.550 2.730 -0.809
C 0.991 2.280 0.150
H 1.189 -2.419 -0.942
H -4.225 -2.422 -2.159
C 1.531 4.621 -0.587
C -1.544 -1.992 -0.356
H 2.176 2.528 1.915
H -0.477 0.955 -1.726
C -0.965 -3.203 0.354
C -1.507 -2.447 3.222
H -2.202 -1.462 0.340
H -0.802 -0.389 3.481
H -1.675 -2.444 4.297
C -1.083 0.051 -1.753

Structure: OCC[C@@]12CCNCO[C@H]1C[C@@H]1CCC[C@@H]1[C@@H]2SC1CCCCC1

59
C20H35NO2S
C -1.184 3.705 2.740
O 2.374 0.329 -3.198
H 1.577 -3.146 -4.119
C 0.111 -0.865 -1.072
H 0.428 -0.094 3.589
H -0.292 1.960 0.757
H -0.112 3.837 2.562
H 2.757 -0.998 1.816
C 0.631 0.538 -1.450
H 2.334 -0.629 -3.080
H 1.434 0.846 -0.777
H -1.814 -2.213 -3.716
C 1.189 -1.971 -1.082
C 0.942 -2.196 3.309
H -1.761 -1.886 -1.370
H -0.249 -1.456 -3.976
C 0.695 -0.552 1.463
C 2.363 -1.657 -0.178
H 0.342 0.493 -3.595
C -0.390 -0.828 0.408
O 1.716 -2.176 -2.398
C -1.962 4.656 1.838
H 1.623 -4.223 -2.694
H -2.618 2.093 2.712
H -2.337 4.963 -0.270
H 0.816 -3.309 1.455
N -0.224 -3.331 -2.984
H 0.279 -2.908 3.797
S -1.901 0.180 0.659
H -0.700 4.456 0.111
C -1.564 2.251 2.465
C 1.555 -2.734 2.019
H -0.595 -4.058 -3.577
C -1.354 1.890 0.997
C 0.208 -0.902 2.892
H -1.362 3.941 3.790
H -3.028 4.584 2.076
C -2.128 2.848 0.092
H -0.794 -1.828 0.611
H -1.663 5.688 2.025
H 0.709 -2.900 -0.762
H -1.654 -0.355 -2.200
H -1.946 2.596 -0.954
C -1.752 4.301 0.371
H 2.414 -3.383 2.188
H 2.872 -0.770 -0.559
H 0.992 0.495 1.400
H 1.740 -1.962 4.015
H -0.874 -1.031 2.896
C -0.840 -2.034 -3.259
C -1.090 -1.260 -1.964
C 1.930 -1.458 1.267
H -0.209 1.212 -1.267
H 1.168 1.911 -2.980
H -0.988 1.577 3.098
C 1.214 -3.290 -3.095
H -3.199 2.705 0.268
C 1.094 0.829 -2.874
H 3.077 -2.481 -0.240

Structure: OCC[C@@]12CCNCO[C@H]1C[C@@H]1CCC[C@@H]1[C@H]2SC1CCCCC1